Calculated reaction thermochemistry (isolated molecules, 298.15 K, ±0.8 kcal/mol)

reaction: type | heat of reaction (kcal/mol) | ΔG (kcal/mol)
- c1ccc(CC2CCN=N2)cc1 + chlorine (ClCl) → Clc1ccc(CC2CCN=N2)cc1 + hydrogen chloride (Cl): chlorination of the aromatic ring | -29.4 | -28.9